# Enthalpies of homolysis of CC(C)(S)CBr, calculated (gas phase, 298.15 K, ±1.8 kJ/mol)

bond	radicals formed	enthalpy of homolysis (kJ/mol)
C-C	methyl radical ([CH3]) + C[C](S)CBr	337
C-S	C[C](C)CBr + sulfanyl radical ([SH])	288
C-C	C[C](C)S + [CH2]Br	352
C-Br	[CH2]C(C)(C)S + bromine atom ([Br])	296
C-H	[CH2]C(C)(S)CBr + hydrogen atom ([H])	423
S-H	CC(C)([S])CBr + hydrogen atom ([H])	369
C-H	CC(C)(S)[CH]Br + hydrogen atom ([H])	412